Isomers of C8H10O2, calculated (isolated molecules, 298.15 K, ±0.009 eV)

isomer,ΔH relative to the lowest isomer listed (eV)
C#C[C@H](C=O)/C=C\CCO,0.000
C#C[C@H](C=O)/C=C/CCO,0.005